Calculated positions (Å), a relaxed molecule. Atoms in no particular order

22
C7H11NO3
O 1.00 1.45 -0.08
H 2.67 0.27 -0.66
C -0.87 0.02 2.00
O 0.22 0.46 2.33
H -0.17 0.13 -2.86
H 1.05 1.39 -2.62
N 2.74 -0.43 -1.38
H -2.34 -1.01 3.12
C 0.63 0.47 -2.21
H -0.71 -1.72 3.22
H -2.72 0.48 0.99
O 1.68 -1.51 -3.07
H -1.56 1.82 1.11
H -1.71 -1.91 1.75
C -1.67 0.75 0.93
H -1.73 -0.18 -1.11
C 0.11 0.76 -0.84
H 0.77 1.35 0.86
C -1.43 -1.24 2.56
C 1.72 -0.60 -2.26
C -1.11 0.39 -0.43
H 3.45 -1.14 -1.34

SMILES: CC(=O)C/C=C(\O)CC(N)=O